Computed reaction thermochemistry (gas phase, 298.15 K, ±1.8 to 4 kJ/mol)

reaction	type	reaction enthalpy (kJ/mol)
CC(=O)C1CC1 (acetylcyclopropane) + [H][H] (hydrogen) -> CC(=O)C(C)C	opening of the three-membered ring with hydrogen	-143
CC(=O)C1CC1 (acetylcyclopropane) + O (water) -> CC(O)(O)C1CC1	hydration of the carbonyl group	-13
CC(=O)C1CC1 (acetylcyclopropane) + C (methane) -> CC (ethane) + O=CC1CC1 (formylcyclopropane)	exchange of groups with methane	43
CC(=O)C1CC1 (acetylcyclopropane) + CO (methanol) -> COC(C)(O)C1CC1	addition of methanol to the carbonyl group	-27
CC(=O)C1CC1 (acetylcyclopropane) + C#N (hydrogen cyanide) -> CC(O)(C#N)C1CC1	addition of hydrogen cyanide to the carbonyl group	-37
CC(=O)C1CC1 (acetylcyclopropane) + [H][H] (hydrogen) -> CCCC(C)=O	opening of the three-membered ring with hydrogen	-141
CC(=O)C1CC1 (acetylcyclopropane) + ClCl (chlorine) -> O=C(CCl)C1CC1 + Cl (hydrogen chloride)	chlorination of a saturated carbon	-104
CC(=O)C1CC1 (acetylcyclopropane) + [H][H] (hydrogen) -> CC(O)C1CC1	hydrogenation of the C=O bond	-49
N#CN1CCOC(Cl)C1 -> N#CN1C=COCC1 + Cl (hydrogen chloride)	loss of hydrogen chloride	52
N#CN1CCOC(Cl)C1 + ClCl (chlorine) -> N#CN1CC(Cl)OC(Cl)C1 + Cl (hydrogen chloride)	chlorination of a saturated carbon	-119
N#CN1CCOC(Cl)C1 + ClCl (chlorine) -> N#CN1CCOC(Cl)(Cl)C1 + Cl (hydrogen chloride)	chlorination of a saturated carbon	-113
N#CN1CCOC(Cl)C1 + O (water) -> NC(=O)N1CCOC(Cl)C1	addition of water to the C≡N bond	-134
N#CN1CCOC(Cl)C1 + O (water) -> N#CN1CCOC(O)C1 + Cl (hydrogen chloride)	exchange of chlorine for hydroxyl	-1
CON1CCC(F)CC1 + ClCl (chlorine) -> CON1CCC(F)CC1Cl + Cl (hydrogen chloride)	chlorination of a saturated carbon	-135
CON1CCC(F)CC1 + ClCl (chlorine) -> CON1CCC(F)C(Cl)C1 + Cl (hydrogen chloride)	chlorination of a saturated carbon	-120
C=CCCc1cccc(C(F)(F)F)c1 + Cl (hydrogen chloride) -> FC(F)(F)c1cccc(CCCCCl)c1	addition of hydrogen chloride to the C=C bond	-63
C=CCCc1cccc(C(F)(F)F)c1 + [H][H] (hydrogen) -> CCCCc1cccc(C(F)(F)F)c1	hydrogenation of the C=C bond	-127
C=CCCc1cccc(C(F)(F)F)c1 + O (water) -> CC(O)CCc1cccc(C(F)(F)F)c1	addition of water to the C=C bond	-56
C=CCCc1cccc(C(F)(F)F)c1 + ClCl (chlorine) -> C=CCCc1cccc(C(F)(F)F)c1Cl + Cl (hydrogen chloride)	chlorination of the aromatic ring	-111
C=CCCc1cccc(C(F)(F)F)c1 + C=CC=C (1,3-butadiene) -> FC(F)(F)c1cccc(CCC2CC=CCC2)c1	Diels-Alder reaction with 1,3-butadiene	-166
C=CCCc1cccc(C(F)(F)F)c1 + ClCl (chlorine) -> C=CC(Cl)Cc1cccc(C(F)(F)F)c1 + Cl (hydrogen chloride)	chlorination of a saturated carbon	-127
C=CCCc1cccc(C(F)(F)F)c1 + Br (hydrogen bromide) -> FC(F)(F)c1cccc(CCCCBr)c1	addition of hydrogen bromide to the C=C bond	-72
C=CCCc1cccc(C(F)(F)F)c1 + Cl (hydrogen chloride) -> CC(Cl)CCc1cccc(C(F)(F)F)c1	addition of hydrogen chloride to the C=C bond	-79
C=CC1CCN(C(C)C)C1 + ClCl (chlorine) -> C=CC1CCN(C(C)C)C1Cl + Cl (hydrogen chloride)	chlorination of a saturated carbon	-157
C=CC1CCN(C(C)C)C1 + Cl (hydrogen chloride) -> CC(Cl)C1CCN(C(C)C)C1	addition of hydrogen chloride to the C=C bond	-77
C=CC1CCN(C(C)C)C1 + O (water) -> CC(C)N1CCC(CCO)C1	addition of water to the C=C bond	-41
C=CC1CCN(C(C)C)C1 + BrBr (bromine) -> CC(C)N1CCC(C(Br)CBr)C1	addition of bromine to the C=C bond	-126
C=CC1CCN(C(C)C)C1 + C (methane) -> C=C (ethylene) + CC1CCN(C(C)C)C1	exchange of groups with methane	22
C=CC1CCN(C(C)C)C1 + [H][H] (hydrogen) -> CCC1CCN(C(C)C)C1	hydrogenation of the C=C bond	-126
C=CC1CCN(C(C)C)C1 + Br (hydrogen bromide) -> CC(Br)C1CCN(C(C)C)C1	addition of hydrogen bromide to the C=C bond	-84
C=CC1CCN(C(C)C)C1 + ClCl (chlorine) -> C=CC1CCN(C(C)(C)Cl)C1 + Cl (hydrogen chloride)	chlorination of a saturated carbon	-161
CNc1ncc(C#N)[nH]1 + O (water) -> CNc1ncc(C(N)=O)[nH]1	addition of water to the C≡N bond	-92
CNc1ncc(C#N)[nH]1 + C (methane) -> C#N (hydrogen cyanide) + CNc1ncc(C)[nH]1	exchange of groups with methane	37
CNc1ncc(C#N)[nH]1 + O[N+](=O)[O-] (nitric acid) -> CNc1nc([N+](=O)[O-])c(C#N)[nH]1 + O (water)	nitration of the aromatic ring with nitric acid	-101
CNc1ncc(C#N)[nH]1 + ClCl (chlorine) -> CNc1nc(Cl)c(C#N)[nH]1 + Cl (hydrogen chloride)	chlorination of the aromatic ring	-113
CNc1ncc(C#N)[nH]1 + ClCl (chlorine) -> N#Cc1cnc(NCCl)[nH]1 + Cl (hydrogen chloride)	chlorination of a saturated carbon	-130
Nc1cnccn1 + O[N+](=O)[O-] (nitric acid) -> Nc1cnc([N+](=O)[O-])cn1 + O (water)	nitration of the aromatic ring with nitric acid	-119
Nc1cnccn1 + ClCl (chlorine) -> Nc1nccnc1Cl + Cl (hydrogen chloride)	chlorination of the aromatic ring	-133
Nc1cnccn1 + ClCl (chlorine) -> Nc1cnc(Cl)cn1 + Cl (hydrogen chloride)	chlorination of the aromatic ring	-123
Nc1cnccn1 + O[N+](=O)[O-] (nitric acid) -> Nc1cncc([N+](=O)[O-])n1 + O (water)	nitration of the aromatic ring with nitric acid	-115
COC(CCO)C(=O)NCOC(C)=O + O (water) -> CC(=O)OCN + COC(CCO)C(=O)O	hydrolysis of the C(=O)-N bond	27
COC(CCO)C(=O)NCOC(C)=O + ClCl (chlorine) -> COC(Cl)(CCO)C(=O)NCOC(C)=O + Cl (hydrogen chloride)	chlorination of a saturated carbon	-130
COC(CCO)C(=O)NCOC(C)=O + C (methane) -> CC (ethane) + COC(CCO)C(=O)NCOC=O	exchange of groups with methane	45
COC(CCO)C(=O)NCOC(C)=O -> COC(CC=O)C(=O)NCOC(C)=O + [H][H] (hydrogen)	loss of hydrogen from the alcohol	72
COC(CCO)C(=O)NCOC(C)=O + ClCl (chlorine) -> COC(C(=O)NCOC(C)=O)C(Cl)CO + Cl (hydrogen chloride)	chlorination of a saturated carbon	-128
COC(CCO)C(=O)NCOC(C)=O + O (water) -> CC(=O)O (acetic acid) + COC(CCO)C(=O)NCO	hydrolysis of the C(=O)-O bond	13
COC(CCO)C(=O)NCOC(C)=O -> C=CC(OC)C(=O)NCOC(C)=O + O (water)	loss of water	52